Calculated geometry of COC(=O)c1cc(Br)cc(Br)c1C(=O)N[C@@H]1CCN[C@@H]2CNN[C@H]21, C15H18Br2N4O3 (gas phase, Å, at the energy minimum)

Rotational constants (GHz): 0.256, 0.089, 0.069

42
COC(=O)c1cc(Br)cc(Br)c1C(=O)N[C@@H]1CCN[C@@H]2CNN[C@H]21 C15H18Br2N4O3
C -0.421 -0.479 -1.950
Br -1.114 -2.323 3.589
H 0.962 4.225 0.311
N -0.509 1.410 -3.343
H -2.040 -0.833 -0.596
C 1.125 1.066 2.746
N -0.996 -2.245 -3.505
H 0.335 1.365 -1.518
O 1.610 3.242 2.020
H -1.411 1.856 -3.453
H -1.085 0.366 -5.077
C 1.862 1.243 3.914
C 0.108 -0.888 3.676
H 1.995 5.136 1.451
H 2.536 2.081 4.006
H 2.703 3.894 0.378
C -1.030 -2.703 -1.091
H 0.611 -0.842 -2.070
C 1.333 2.005 1.606
C 0.231 -0.002 2.608
H -1.569 -4.069 -2.663
C 1.833 4.184 0.960
Br 2.737 0.541 6.518
H 0.485 -0.125 -4.412
O -1.740 0.510 1.408
C -1.029 -1.206 -0.766
H 0.643 -1.336 0.530
C 1.724 0.326 4.944
H -1.415 -2.478 -4.396
H 0.740 -1.450 5.652
H -2.736 -2.767 -2.393
C -1.160 -0.835 -3.226
H 0.005 -3.057 -1.105
C -0.530 0.184 -4.158
N -0.295 -0.980 0.465
C -0.696 -0.113 1.418
C 0.851 -0.746 4.842
N -0.500 0.979 -1.935
O 1.284 1.678 0.446
C -1.663 -3.006 -2.444
H -1.555 -3.244 -0.304
H -2.221 -0.564 -3.085